## Computed electron affinities of radicals (gas phase, 298.15 K, machine-learned potential, ±2 kJ/mol)

radical: anion; electron affinity (kJ/mol)
[O]C=CC=Cc1ccncc1: [O-]C=CC=Cc1ccncc1; 241
[CH2]C(=O)OC1CC(C(F)(F)F)CCC1=O: [CH2-]C(=O)OC1CC(C(F)(F)F)CCC1=O; 225
CC(=O)O[C]1CC(C(F)(F)F)CCC1=O: CC(=O)O[C-]1CC(C(F)(F)F)CCC1=O; 203
CC(=O)OC1CC(C(F)(F)F)C[CH]C1=O: CC(=O)OC1CC(C(F)(F)F)C[CH-]C1=O; 229
C=CC[C]1CNC1=O: C=CC[C-]1CNC1=O; 161
C=CCC1C[N]C1=O: C=CCC1C[N-]C1=O; 269
N[CH]S(=O)(=O)NCC=O: N[CH-]S(=O)(=O)NCC=O; 167
NCS(=O)(=O)[N]CC=O: NCS(=O)(=O)[N-]CC=O; 349
NCS(=O)(=O)N[CH]C=O: NCS(=O)(=O)N[CH-]C=O; 251